Reaction enthalpies from bond strengths, computed (gas phase, 298.15 K, bond dissociation enthalpies in kcal/mol, machine-learned potential, ±0.5 kcal/mol):

O=Cc1ccc(CO)[nH]1 + OO → OCO + O=Cc1ccc(O)[nH]1; broken C-C in O=Cc1ccc(CO)[nH]1 107.3, O-O in OO 50.1; formed C-O in OCO 98.7, C-O in O=Cc1ccc(O)[nH]1 116.9; ΔH 157.4 - 215.6 = -58.2 kcal/mol

O=Cc1ccc(F)[nH]1 + C → Cc1ccc(F)[nH]1 + C=O; broken C-C in O=Cc1ccc(F)[nH]1 111.9, C-H in C 104.7; formed C-C in Cc1ccc(F)[nH]1 111.6, C-H in C=O 88.1; ΔH 216.6 - 199.7 = 16.9 kcal/mol

O=Cc1ccc(O)[nH]1 + CCl → CC(=O)c1ccc(O)[nH]1 + Cl; broken C-H in O=Cc1ccc(O)[nH]1 92.0, C-Cl in CCl 83.6; formed C-C in CC(=O)c1ccc(O)[nH]1 86.7, H-Cl in Cl 103.0; ΔH 175.6 - 189.7 = -14.1 kcal/mol